Computed conformers (gas phase, atoms numbered as in the SMILES, hydrogens last, machine-learned potential, ±0.1 kcal/mol)

N[C@@H]1CC[C@@H](Br)C[C@@H]1[C@H](F)Cl

conformer	shape	relative energy (kcal/mol)
1	H12-N1-C2-C3 -161°; C7-C8-C9-F10 -173°; N1 on C2 axial; Br6 on C5 axial; C9 on C8 equatorial	0.00
2	H12-N1-C2-C3 -60°; C7-C8-C9-F10 66°; N1 on C2 axial; Br6 on C5 axial; C9 on C8 equatorial	1.40
3	H12-N1-C2-C3 44°; C7-C8-C9-F10 54°; N1 on C2 equatorial; Br6 on C5 equatorial; C9 on C8 axial	3.51
4	H12-N1-C2-C3 70°; C7-C8-C9-F10 79°; N1 on C2 axial; Br6 on C5 axial; C9 on C8 equatorial	3.67
5	H12-N1-C2-C3 60°; C7-C8-C9-F10 55°; N1 on C2 equatorial; Br6 on C5 equatorial; C9 on C8 axial	4.74

N[C@@H]1CC[C@@H](Br)C[C@H]1[C@@H](F)Cl

conformer	shape	relative energy (kcal/mol)
1	H12-N1-C2-C3 49°; C7-C8-C9-F10 -59°; N1 on C2 equatorial; Br6 on C5 equatorial; C9 on C8 equatorial	0.00
2	H12-N1-C2-C3 -168°; C7-C8-C9-F10 -56°; N1 on C2 equatorial; Br6 on C5 equatorial; C9 on C8 equatorial	1.32
3	H12-N1-C2-C3 177°; C7-C8-C9-F10 179°; N1 on C2 equatorial; Br6 on C5 equatorial; C9 on C8 equatorial	2.61
4	H12-N1-C2-C3 70°; C7-C8-C9-F10 -153°; N1 on C2 equatorial; Br6 on C5 equatorial; C9 on C8 equatorial	3.91
5	H12-N1-C2-C3 69°; C7-C8-C9-F10 -176°; N1 on C2 axial; Br6 on C5 axial; C9 on C8 axial	4.26

CCCS(=O)(=O)[C@@H]1CC[C@@H]2[C@@H](C#N)[C@@H](/C=N/O)OCNC[C@@]21OC

conformer	shape	relative energy (kcal/mol)
1	C1-C2-C3-S4 -179°; C2-C3-S4-O5 67°; C3-S4-C7-C8 -54°; C11-C14-C15-N16 -118°; C15-N16-O17-H41 -179°	0.00
2	C1-C2-C3-S4 -69°; C2-C3-S4-O5 -172°; C3-S4-C7-C8 -53°; C11-C14-C15-N16 -119°; C15-N16-O17-H41 -179°	0.91
3	C1-C2-C3-S4 77°; C2-C3-S4-O5 -16°; C3-S4-C7-C8 -56°; C11-C14-C15-N16 -119°; C15-N16-O17-H41 -178°	2.37
4	C1-C2-C3-S4 74°; C2-C3-S4-O5 58°; C3-S4-C7-C8 -54°; C11-C14-C15-N16 6°; C15-N16-O17-H41 176°	4.10
5	C1-C2-C3-S4 82°; C2-C3-S4-O5 43°; C3-S4-C7-C8 -45°; C11-C14-C15-N16 4°; C15-N16-O17-H41 176°	4.52

CCCS(=O)(=O)[C@@H]1CC[C@@H]2[C@@H](C#N)[C@@H](/C=N/O)OCNC[C@]21OC

conformer	shape	relative energy (kcal/mol)
1	C1-C2-C3-S4 172°; C2-C3-S4-O5 -161°; C3-S4-C7-C8 -67°; C11-C14-C15-N16 -111°; C15-N16-O17-H41 -180°	0.00
2	C1-C2-C3-S4 180°; C2-C3-S4-O5 62°; C3-S4-C7-C8 -73°; C11-C14-C15-N16 -26°; C15-N16-O17-H41 -175°	0.47
3	C1-C2-C3-S4 179°; C2-C3-S4-O5 64°; C3-S4-C7-C8 -66°; C11-C14-C15-N16 -30°; C15-N16-O17-H41 -176°	0.48
4	C1-C2-C3-S4 85°; C2-C3-S4-O5 -56°; C3-S4-C7-C8 61°; C11-C14-C15-N16 -109°; C15-N16-O17-H41 179°	1.34
5	C1-C2-C3-S4 67°; C2-C3-S4-O5 -50°; C3-S4-C7-C8 -75°; C11-C14-C15-N16 -121°; C15-N16-O17-H41 -178°	1.56

CCCS(=O)(=O)[C@@H]1CC[C@@H]2[C@@H](C#N)[C@H](/C=N\O)OCNC[C@]21OC

conformer	shape	relative energy (kcal/mol)
1	C1-C2-C3-S4 172°; C2-C3-S4-O5 -162°; C3-S4-C7-C8 -69°; C11-C14-C15-N16 -45°; C15-N16-O17-H41 178°	0.00
2	C1-C2-C3-S4 -69°; C2-C3-S4-O5 -53°; C3-S4-C7-C8 -64°; C11-C14-C15-N16 101°; C15-N16-O17-H41 -176°	1.82
3	C1-C2-C3-S4 -64°; C2-C3-S4-O5 60°; C3-S4-C7-C8 -62°; C11-C14-C15-N16 163°; C15-N16-O17-H41 -177°	1.99
4	C1-C2-C3-S4 -169°; C2-C3-S4-O5 51°; C3-S4-C7-C8 75°; C11-C14-C15-N16 98°; C15-N16-O17-H41 -177°	2.36

CSc1onc2nc([C@@H](N)C#N)cnc12

conformer	shape	relative energy (kcal/mol)
1	C1-S2-C3-O4 -2°; N7-C8-C9-N10 -24°; C8-C9-N10-H20 43°	0.00
2	C1-S2-C3-O4 -180°; N7-C8-C9-N10 -23°; C8-C9-N10-H20 42°	0.20
3	C1-S2-C3-O4 -1°; N7-C8-C9-N10 10°; C8-C9-N10-H20 -51°	0.40
4	C1-S2-C3-O4 -175°; N7-C8-C9-N10 15°; C8-C9-N10-H20 -48°	0.52
5	C1-S2-C3-O4 172°; N7-C8-C9-N10 115°; C8-C9-N10-H20 172°	0.59